# Bond dissociation enthalpy by substituent (computed, isolated molecules, 298.15 K, from a machine-learned potential, ±2 kJ/mol)

{"substituent": "2-hydroxyethyl", "molecule": "N#CCCC(CCO)C(=O)O", "product": "N#CCCC(CCO)C([O])=O + [H]", "bond_dissociation_enthalpy_kj_per_mol": 459}
{"substituent": "2-oxopropyl", "molecule": "CC(=O)CC(CCC#N)C(=O)O", "product": "CC(=O)CC(CCC#N)C([O])=O + [H]", "bond_dissociation_enthalpy_kj_per_mol": 459}
{"substituent": "chloro", "molecule": "N#CCCC(Cl)C(=O)O", "product": "N#CCCC(Cl)C([O])=O + [H]", "bond_dissociation_enthalpy_kj_per_mol": 462}
{"substituent": "carboxy", "molecule": "N#CCCC(C(=O)O)C(=O)O", "product": "N#CCCC(C([O])=O)C(=O)O + [H]", "bond_dissociation_enthalpy_kj_per_mol": 464}
{"substituent": "H", "molecule": "N#CCCCC(=O)O", "product": "N#CCCCC([O])=O + [H]", "bond_dissociation_enthalpy_kj_per_mol": 464}
{"substituent": "methylsulfonyl", "molecule": "CS(=O)(=O)C(CCC#N)C(=O)O", "product": "CS(=O)(=O)C(CCC#N)C([O])=O + [H]", "bond_dissociation_enthalpy_kj_per_mol": 467}
{"substituent": "cyano", "molecule": "N#CCCC(C#N)C(=O)O", "product": "N#CCCC(C#N)C([O])=O + [H]", "bond_dissociation_enthalpy_kj_per_mol": 469}